# Conformers of CC(=O)N[C@@H](C)N(C(C)=O)c1cnon1, computed (isolated molecules, atoms numbered as in the SMILES, hydrogens last, ±0.004 eV)

conformer: shape, relative energy (eV)
1: C1-C2-N4-C5 171°; C2-N4-C5-C6 151°; N4-C5-N7-C8 116°; C5-N7-C8-C9 4°; C5-N7-C11-C12 -171°, 0.000
2: C1-C2-N4-C5 174°; C2-N4-C5-C6 149°; N4-C5-N7-C8 115°; C5-N7-C8-C9 4°; C5-N7-C11-C12 -167°, 0.005
3: C1-C2-N4-C5 170°; C2-N4-C5-C6 156°; N4-C5-N7-C8 -56°; C5-N7-C8-C9 178°; C5-N7-C11-C12 -51°, 0.021
4: C1-C2-N4-C5 -14°; C2-N4-C5-C6 160°; N4-C5-N7-C8 137°; C5-N7-C8-C9 -2°; C5-N7-C11-C12 167°, 0.279
5: C1-C2-N4-C5 -13°; C2-N4-C5-C6 159°; N4-C5-N7-C8 145°; C5-N7-C8-C9 175°; C5-N7-C11-C12 137°, 0.306